## Reaction enthalpies from bond strengths (computed, gas phase, 298.15 K, bond dissociation enthalpies in kJ/mol, from a machine-learned potential, ±3 kJ/mol)

CCC(NC(=O)c1ccccc1)C1CC1 + Cl (hydrogen chloride) -> CC(Cl)C(NC(=O)c1ccccc1)C1CC1 + [H][H] (hydrogen); broken C-H in CCC(NC(=O)c1ccccc1)C1CC1 416, Cl-H in Cl (hydrogen chloride) 431; formed C-Cl in CC(Cl)C(NC(=O)c1ccccc1)C1CC1 365, H-H in [H][H] (hydrogen) 435; ΔH 847 - 800 = 47 kJ/mol